Effects of one substituent, computed (isolated molecules, 298.15 K, ±0.6 kcal/mol)

**Bond dissociation enthalpy**

| substituent | molecule | product | bond dissociation enthalpy (kcal/mol) |
| --- | --- | --- | --- |
| cyclopropyl | NCCC(=O)Nc1cccc(C2CC2)c1 | [CH2]CN + O=[C]Nc1cccc(C2CC2)c1 | 89.4 |
| methoxy | COc1cccc(NC(=O)CCN)c1 | COc1cccc(N[C]=O)c1 + [CH2]CN | 90.0 |
| tert-butyl | CC(C)(C)c1cccc(NC(=O)CCN)c1 | CC(C)(C)c1cccc(N[C]=O)c1 + [CH2]CN | 90.4 |
| dimethylamino | CN(C)c1cccc(NC(=O)CCN)c1 | CN(C)c1cccc(N[C]=O)c1 + [CH2]CN | 90.4 |
| aminomethyl | NCCC(=O)Nc1cccc(CN)c1 | [CH2]CN + NCc1cccc(N[C]=O)c1 | 90.5 |
| amino | NCCC(=O)Nc1cccc(N)c1 | [CH2]CN + Nc1cccc(N[C]=O)c1 | 90.6 |
| methyl | Cc1cccc(NC(=O)CCN)c1 | Cc1cccc(N[C]=O)c1 + [CH2]CN | 90.7 |
| ethyl | CCc1cccc(NC(=O)CCN)c1 | CCc1cccc(N[C]=O)c1 + [CH2]CN | 90.7 |
| isopropyl | CC(C)c1cccc(NC(=O)CCN)c1 | CC(C)c1cccc(N[C]=O)c1 + [CH2]CN | 90.7 |
| H | NCCC(=O)Nc1ccccc1 | [CH2]CN + O=[C]Nc1ccccc1 | 90.9 |
| phenyl | NCCC(=O)Nc1cccc(-c2ccccc2)c1 | [CH2]CN + O=[C]Nc1cccc(-c2ccccc2)c1 | 91.0 |
| hydroxymethyl | NCCC(=O)Nc1cccc(CO)c1 | [CH2]CN + O=[C]Nc1cccc(CO)c1 | 91.0 |
| vinyl | C=Cc1cccc(NC(=O)CCN)c1 | C=Cc1cccc(N[C]=O)c1 + [CH2]CN | 91.0 |
| ethynyl | C#Cc1cccc(NC(=O)CCN)c1 | C#Cc1cccc(N[C]=O)c1 + [CH2]CN | 91.1 |
| acetamido | CC(=O)Nc1cccc(NC(=O)CCN)c1 | CC(=O)Nc1cccc(N[C]=O)c1 + [CH2]CN | 91.1 |
| methylthio | CSc1cccc(NC(=O)CCN)c1 | CSc1cccc(N[C]=O)c1 + [CH2]CN | 91.2 |
| hydroxy | NCCC(=O)Nc1cccc(O)c1 | [CH2]CN + O=[C]Nc1cccc(O)c1 | 91.3 |
| acetoxy | CC(=O)Oc1cccc(NC(=O)CCN)c1 | CC(=O)Oc1cccc(N[C]=O)c1 + [CH2]CN | 91.3 |
| mercapto | NCCC(=O)Nc1cccc(S)c1 | [CH2]CN + O=[C]Nc1cccc(S)c1 | 91.4 |
| methoxycarbonyl | COC(=O)c1cccc(NC(=O)CCN)c1 | COC(=O)c1cccc(N[C]=O)c1 + [CH2]CN | 91.5 |
| carbamoyl | NCCC(=O)Nc1cccc(C(N)=O)c1 | [CH2]CN + NC(=O)c1cccc(N[C]=O)c1 | 91.5 |
| formyl | NCCC(=O)Nc1cccc(C=O)c1 | [CH2]CN + O=[C]Nc1cccc(C=O)c1 | 91.6 |
| acetyl | CC(=O)c1cccc(NC(=O)CCN)c1 | CC(=O)c1cccc(N[C]=O)c1 + [CH2]CN | 91.6 |
| fluoro | NCCC(=O)Nc1cccc(F)c1 | [CH2]CN + O=[C]Nc1cccc(F)c1 | 91.6 |
| chloro | NCCC(=O)Nc1cccc(Cl)c1 | [CH2]CN + O=[C]Nc1cccc(Cl)c1 | 91.7 |
| carboxy | NCCC(=O)Nc1cccc(C(=O)O)c1 | [CH2]CN + O=[C]Nc1cccc(C(=O)O)c1 | 91.7 |
| bromo | NCCC(=O)Nc1cccc(Br)c1 | [CH2]CN + O=[C]Nc1cccc(Br)c1 | 91.7 |
| trifluoromethyl | NCCC(=O)Nc1cccc(C(F)(F)F)c1 | [CH2]CN + O=[C]Nc1cccc(C(F)(F)F)c1 | 92.1 |
| methylsulfonyl | CS(=O)(=O)c1cccc(NC(=O)CCN)c1 | CS(=O)(=O)c1cccc(N[C]=O)c1 + [CH2]CN | 92.4 |
| cyano | N#Cc1cccc(NC(=O)CCN)c1 | N#Cc1cccc(N[C]=O)c1 + [CH2]CN | 92.6 |
| nitro | NCCC(=O)Nc1cccc([N+](=O)[O-])c1 | [CH2]CN + O=[C]Nc1cccc([N+](=O)[O-])c1 | 92.8 |

**Hydrolysis of the C(=O)-N bond with O**

| substituent | molecule | product | reaction enthalpy (kcal/mol) |
| --- | --- | --- | --- |
| fluoro | O=C(CS)NCF | NCF + O=C(O)CS | 3.2 |
| chloro | O=C(CS)NCCl | NCCl + O=C(O)CS | 3.9 |
| bromo | O=C(CS)NCBr | NCBr + O=C(O)CS | 4.1 |
| cyano | N#CCNC(=O)CS | N#CCN + O=C(O)CS | 5.7 |
| trifluoromethyl | O=C(CS)NCC(F)(F)F | NCC(F)(F)F + O=C(O)CS | 6.0 |
| nitro | O=C(CS)NC[N+](=O)[O-] | NC[N+](=O)[O-] + O=C(O)CS | 6.4 |
| methoxy | COCNC(=O)CS | COCN + O=C(O)CS | 6.6 |
| acetoxy | CC(=O)OCNC(=O)CS | CC(=O)OCN + O=C(O)CS | 6.7 |
| ethynyl | C#CCNC(=O)CS | C#CCN + O=C(O)CS | 7.0 |
| carboxy | O=C(O)CNC(=O)CS | NCC(=O)O + O=C(O)CS | 7.4 |
| methylsulfonyl | CS(=O)(=O)CNC(=O)CS | CS(=O)(=O)CN + O=C(O)CS | 7.7 |
| mercapto | O=C(CS)NCS | NCS + O=C(O)CS | 7.8 |
| methylthio | CSCNC(=O)CS | CSCN + O=C(O)CS | 8.0 |
| methoxycarbonyl | COC(=O)CNC(=O)CS | COC(=O)CN + O=C(O)CS | 8.1 |
| hydroxy | O=C(CS)NCO | NCO + O=C(O)CS | 8.2 |
| formyl | O=CCNC(=O)CS | NCC=O + O=C(O)CS | 8.3 |
| vinyl | C=CCNC(=O)CS | C=CCN + O=C(O)CS | 8.4 |
| hydroxymethyl | O=C(CS)NCCO | NCCO + O=C(O)CS | 8.6 |
| aminomethyl | NCCNC(=O)CS | NCCN + O=C(O)CS | 8.7 |
| 4-cyanophenyl | N#Cc1ccc(CNC(=O)CS)cc1 | N#Cc1ccc(CN)cc1 + O=C(O)CS | 8.7 |
| dimethylamino | CN(C)CNC(=O)CS | CN(C)CN + O=C(O)CS | 8.8 |
| acetyl | CC(=O)CNC(=O)CS | CC(=O)CN + O=C(O)CS | 8.9 |
| silyl | O=C(CS)NC[SiH3] | NC[SiH3] + O=C(O)CS | 9.0 |
| H | CNC(=O)CS | CN + O=C(O)CS | 9.0 |
| amino | NCNC(=O)CS | NCN + O=C(O)CS | 9.0 |
| cyclopropyl | O=C(CS)NCC1CC1 | NCC1CC1 + O=C(O)CS | 9.2 |
| methyl | CCNC(=O)CS | CCN + O=C(O)CS | 9.2 |
| phenyl | O=C(CS)NCc1ccccc1 | NCc1ccccc1 + O=C(O)CS | 9.3 |
| ethyl | CCCNC(=O)CS | CCCN + O=C(O)CS | 9.4 |
| isopropyl | CC(C)CNC(=O)CS | CC(C)CN + O=C(O)CS | 9.9 |
| tert-butyl | CC(C)(C)CNC(=O)CS | CC(C)(C)CN + O=C(O)CS | 10.1 |
| benzyl | O=C(CS)NCCc1ccccc1 | NCCc1ccccc1 + O=C(O)CS | 10.3 |
| 2-hydroxyethyl | O=C(CS)NCCCO | NCCCO + O=C(O)CS | 10.9 |

**Proton affinity**

| substituent | molecule | product | proton affinity (kcal/mol) |
| --- | --- | --- | --- |
| cyano | N#Cc1nccc(Cl)n1 | N#Cc1nc(Cl)cc[nH+]1 | 197.1 |
| nitro | O=[N+]([O-])c1nccc(Cl)n1 | O=[N+]([O-])c1nc(Cl)cc[nH+]1 | 199.0 |
| fluoro | Fc1nccc(Cl)n1 | Fc1nc(Cl)cc[nH+]1 | 201.0 |
| trifluoromethyl | FC(F)(F)c1nccc(Cl)n1 | FC(F)(F)c1nc(Cl)cc[nH+]1 | 201.6 |
| chloro | Clc1ccnc(Cl)n1 | Clc1cc[nH+]c(Cl)n1 | 205.6 |
| bromo | Clc1ccnc(Br)n1 | Clc1cc[nH+]c(Br)n1 | 206.7 |
| methylsulfonyl | CS(=O)(=O)c1nccc(Cl)n1 | CS(=O)(=O)c1nc(Cl)cc[nH+]1 | 207.8 |
| H | Clc1ccncn1 | Clc1cc[nH+]cn1 | 209.1 |
| carboxy | O=C(O)c1nccc(Cl)n1 | O=C(O)c1nc(Cl)cc[nH+]1 | 210.0 |
| formyl | O=Cc1nccc(Cl)n1 | O=Cc1nc(Cl)cc[nH+]1 | 210.1 |
| mercapto | Sc1nccc(Cl)n1 | Sc1nc(Cl)cc[nH+]1 | 210.7 |
| ethynyl | C#Cc1nccc(Cl)n1 | C#Cc1nc(Cl)cc[nH+]1 | 211.4 |
| hydroxy | Oc1nccc(Cl)n1 | Oc1nc(Cl)cc[nH+]1 | 211.9 |
| methyl | Cc1nccc(Cl)n1 | Cc1nc(Cl)cc[nH+]1 | 214.5 |
| vinyl | C=Cc1nccc(Cl)n1 | C=Cc1nc(Cl)cc[nH+]1 | 215.3 |
| cyclopropyl | Clc1ccnc(C2CC2)n1 | Clc1cc[nH+]c(C2CC2)n1 | 215.5 |
| acetoxy | CC(=O)Oc1nccc(Cl)n1 | CC(=O)Oc1nc(Cl)cc[nH+]1 | 215.6 |
| acetyl | CC(=O)c1nccc(Cl)n1 | CC(=O)c1nc(Cl)cc[nH+]1 | 215.8 |
| methoxycarbonyl | COC(=O)c1nccc(Cl)n1 | COC(=O)c1nc(Cl)cc[nH+]1 | 215.8 |
| methylthio | CSc1nccc(Cl)n1 | CSc1nc(Cl)cc[nH+]1 | 215.9 |
| amino | Nc1nccc(Cl)n1 | Nc1nc(Cl)cc[nH+]1 | 215.9 |
| ethyl | CCc1nccc(Cl)n1 | CCc1nc(Cl)cc[nH+]1 | 216.0 |
| methoxy | COc1nccc(Cl)n1 | COc1nc(Cl)cc[nH+]1 | 217.0 |
| isopropyl | CC(C)c1nccc(Cl)n1 | CC(C)c1nc(Cl)cc[nH+]1 | 217.2 |
| carbamoyl | NC(=O)c1nccc(Cl)n1 | NC(=O)c1nc(Cl)cc[nH+]1 | 217.2 |
| hydroxymethyl | OCc1nccc(Cl)n1 | OCc1nc(Cl)cc[nH+]1 | 217.3 |
| phenyl | Clc1ccnc(-c2ccccc2)n1 | Clc1cc[nH+]c(-c2ccccc2)n1 | 217.4 |
| tert-butyl | CC(C)(C)c1nccc(Cl)n1 | CC(C)(C)c1nc(Cl)cc[nH+]1 | 219.3 |
| benzyl | Clc1ccnc(Cc2ccccc2)n1 | Clc1cc[nH+]c(Cc2ccccc2)n1 | 221.0 |
| dimethylamino | CN(C)c1nccc(Cl)n1 | CN(C)c1nc(Cl)cc[nH+]1 | 223.2 |
| aminomethyl | NCc1nccc(Cl)n1 | NCc1nc(Cl)cc[nH+]1 | 223.5 |